**Vibrations (computed, isolated molecules, harmonic)**

C[C@H]1CCC[C@H](F)O1, C6H11FO

Harmonic vibrations (cm^-1): 128, 156, 232, 260, 309, 384, 406, 481, 505, 559, 725, 794, 860, 877, 886, 952, 972, 1004, 1007, 1073, 1117, 1152, 1180, 1184, 1230, 1252, 1292, 1344, 1368, 1378, 1393, 1397, 1411, 1421, 1434, 1478, 1486, 1494, 1505, 1508, 3025, 3035, 3046, 3049, 3051, 3086, 3098, 3108, 3110, 3126, 3136
Zero-point energy: 105.0 kcal/mol
Entropy at 298.15 K (vibrations below 60 cm^-1 counted as 60): 353.9 J/(mol K)
Rotational constants (GHz): 3.008, 1.886, 1.403

C[C@H]1CCCCO1, C6H12O

Harmonic vibrations (cm^-1): 156, 220, 251, 310, 342, 432, 461, 490, 572, 804, 840, 871, 883, 916, 974, 991, 1020, 1072, 1112, 1140, 1161, 1196, 1214, 1251, 1292, 1310, 1343, 1369, 1382, 1388, 1404, 1416, 1424, 1478, 1486, 1492, 1498, 1507, 1511, 2952, 2973, 3022, 3029, 3038, 3044, 3078, 3082, 3090, 3105, 3124, 3132
Zero-point energy: 109.6 kcal/mol
Entropy at 298.15 K (vibrations below 60 cm^-1 counted as 60): 336.4 J/(mol K)
Rotational constants (GHz): 4.473, 2.357, 1.699

CC[C@H]1CCC[C@H](Br)O1, C7H13BrO

Harmonic vibrations (cm^-1): 74, 93, 128, 192, 221, 250, 295, 339, 382, 468, 484, 492, 547, 706, 762, 827, 878, 896, 913, 947, 989, 1027, 1054, 1076, 1105, 1126, 1157, 1181, 1214, 1220, 1271, 1288, 1305, 1328, 1365, 1380, 1385, 1393, 1408, 1419, 1432, 1475, 1482, 1489, 1503, 1506, 1516, 3009, 3028, 3030, 3038, 3044, 3049, 3078, 3089, 3100, 3114, 3117, 3136, 3149
Zero-point energy: 121.5 kcal/mol
Entropy at 298.15 K (vibrations below 60 cm^-1 counted as 60): 406.5 J/(mol K)
Rotational constants (GHz): 1.545, 0.814, 0.613

CC[C@H]1CCC[C@H](C#N)O1, C8H13NO

Harmonic vibrations (cm^-1): 76, 96, 119, 179, 198, 244, 264, 328, 367, 415, 444, 474, 525, 600, 681, 762, 807, 858, 883, 906, 921, 971, 993, 1026, 1060, 1076, 1123, 1128, 1151, 1174, 1216, 1240, 1288, 1304, 1320, 1337, 1367, 1374, 1385, 1396, 1404, 1419, 1430, 1477, 1483, 1490, 1505, 1506, 1517, 2283, 2982, 3032, 3038, 3040, 3044, 3052, 3080, 3090, 3094, 3096, 3107, 3116, 3135
Zero-point energy: 126.5 kcal/mol
Entropy at 298.15 K (vibrations below 60 cm^-1 counted as 60): 406.4 J/(mol K)
Rotational constants (GHz): 1.830, 1.103, 0.839

CC[C@H]1CCC[C@@H](C#N)O1, C8H13NO

Harmonic vibrations (cm^-1): 82, 114, 126, 135, 208, 238, 264, 330, 367, 413, 458, 472, 539, 543, 568, 775, 843, 856, 900, 912, 932, 983, 1023, 1030, 1070, 1078, 1128, 1136, 1162, 1174, 1209, 1239, 1285, 1309, 1316, 1334, 1352, 1375, 1384, 1397, 1405, 1419, 1429, 1477, 1484, 1490, 1503, 1506, 1517, 2301, 2953, 2984, 3028, 3035, 3041, 3043, 3054, 3081, 3090, 3095, 3108, 3116, 3137
Zero-point energy: 126.3 kcal/mol
Entropy at 298.15 K (vibrations below 60 cm^-1 counted as 60): 407.7 J/(mol K)
Rotational constants (GHz): 1.789, 1.029, 0.690

CC[C@H]1CCC[C@H](C(=O)O)O1, C8H14O3

Harmonic vibrations (cm^-1): 44, 74, 98, 138, 191, 213, 251, 290, 350, 369, 398, 462, 480, 513, 576, 587, 675, 734, 772, 816, 859, 884, 908, 922, 969, 997, 1029, 1059, 1078, 1122, 1134, 1141, 1166, 1184, 1218, 1247, 1290, 1304, 1307, 1330, 1344, 1367, 1380, 1386, 1393, 1414, 1418, 1434, 1478, 1485, 1492, 1503, 1504, 1515, 1824, 3020, 3022, 3029, 3036, 3044, 3052, 3065, 3075, 3086, 3090, 3115, 3118, 3136, 3769
Zero-point energy: 136.9 kcal/mol
Entropy at 298.15 K (vibrations below 60 cm^-1 counted as 60): 429.1 J/(mol K)
Rotational constants (GHz): 1.618, 0.885, 0.667